# Enthalpies of isomers, calculated (gas phase, 298.15 K)

## C9H12BNO4 (±0.03 eV)

isomer	relative enthalpy (eV)
C=CO/N=C(/B(O)O)[C@]1(C=O)C[C@@H]1C=C	4.734
COB(O)c1cc(N)cc(C(=O)OC)c1	0.868
Cc1ccc(N[C@H](B(O)O)C(=O)O)cc1	0.000

## C9H17NO (±0.02 eV)

isomer	relative enthalpy (eV)
OCC1CCN(C2CC2)CC1	1.635
CO[C@H]1CCC[C@H](C2CC2)N1	1.610
CC(C)[C@H]1CCC[C@@H](C=O)N1	0.588
CC(C)C1CCN(C=O)CC1	0.000

## C9H16N2O (±0.02 eV)

isomer	relative enthalpy (eV)
CN(C)[C@H]1NC(=O)[C@@H]1C1CCC1	0.536
C#CCNC(=O)[C@H](N)C(C)(C)C	0.381
O=C(NC1CCC1)NC1CCC1	0.000

## C5H6Cl2O (±0.008 eV)

isomer	relative enthalpy (eV)
O=C[C@H](/C=C/Cl)CCl	0.043
O=C[C@H](/C=C\Cl)CCl	0.000

## C18H24N4O (±0.014 eV)

isomer	relative enthalpy (eV)
O=C(Nc1[nH]cc2cnccc12)N[C@]12CCCCC[C@H]1CCC2	0.067
O=C(Nc1[nH]cc2cnccc12)N[C@]12CCCCC[C@@H]1CCC2	0.000

## C7H14N2O4 (±0.02 eV)

isomer	relative enthalpy (eV)
COCC[C@H](C[N+](=O)[O-])NC(C)=O	3.791
CC(C)(C)CNC(=O)OC[N+](=O)[O-]	3.119
COC(CNC(C)=O)(OC)C(N)=O	0.943
CC(=O)OCNC(=O)OCN(C)C	0.639
CO[C@](O)(CNC(C)=O)NC(C)=O	0.206
CC(=O)NC[C@H](O)[C@H](O)NC(C)=O	0.000

## C9H17NS (±0.009 eV)

isomer	relative enthalpy (eV)
C1CC[C@H]2SCNCC[C@@H]2C1	0.026
C1CC[C@H]2SCNCC[C@H]2C1	0.000

## C12H15NOS (±0.011 eV)

isomer	relative enthalpy (eV)
C=CO[C@H](/C=C/SC)c1ccc(N)cc1	0.020
C=CO[C@H](/C=C\SC)c1ccc(N)cc1	0.000